Conformers (computed, gas phase, atoms numbered as in the SMILES, hydrogens last, ±0.4 kJ/mol)

CC(=O)/C=C\C=N

conformer	shape	energy above the lowest (kJ/mol)
1	C1-C2-C4-C5 178°; C4-C5-C6-N7 179°	0.00
2	C1-C2-C4-C5 174°; C4-C5-C6-N7 180°	7.42
3	C1-C2-C4-C5 2°; C4-C5-C6-N7 180°	10.40
4	C1-C2-C4-C5 -158°; C4-C5-C6-N7 -21°; hydrogen bond N7-H···O3 1.92 Å	17.76
5	C1-C2-C4-C5 37°; C4-C5-C6-N7 32°	22.53

CC(=O)/C=C/C=N/C#N

conformer	shape	energy above the lowest (kJ/mol)
1	C1-C2-C4-C5 0°; C4-C5-C6-N7 180°	0.00
2	C1-C2-C4-C5 178°; C4-C5-C6-N7 179°	2.31
3	C1-C2-C4-C5 179°; C4-C5-C6-N7 -1°	9.32
4	C1-C2-C4-C5 0°; C4-C5-C6-N7 0°	11.97